Enthalpies of homolysis of CC#CCC(=O)NC, calculated (isolated molecules, 298.15 K, from a machine-learned potential, ±0.5 kcal/mol)

{"bond": "C-C", "radicals_formed": "[CH3] + [C]#CCC(=O)NC", "enthalpy_of_homolysis_kcal_per_mol": 125.9}
{"bond": "C-C", "radicals_formed": "[C]#CC + [CH2]C(=O)NC", "enthalpy_of_homolysis_kcal_per_mol": 121.9}
{"bond": "N-H", "radicals_formed": "CC#CCC(=O)[N]C + [H]", "enthalpy_of_homolysis_kcal_per_mol": 109.5}
{"bond": "C-N", "radicals_formed": "CC#CC[C]=O + C[NH]", "enthalpy_of_homolysis_kcal_per_mol": 99.3}
{"bond": "C-N", "radicals_formed": "CC#CCC([NH])=O + [CH3]", "enthalpy_of_homolysis_kcal_per_mol": 97.3}
{"bond": "C-H", "radicals_formed": "[CH2]NC(=O)CC#CC + [H]", "enthalpy_of_homolysis_kcal_per_mol": 93.5}
{"bond": "C-H", "radicals_formed": "[CH2]C#CCC(=O)NC + [H]", "enthalpy_of_homolysis_kcal_per_mol": 91.2}
{"bond": "C-H", "radicals_formed": "CC#C[CH]C(=O)NC + [H]", "enthalpy_of_homolysis_kcal_per_mol": 85.9}
{"bond": "C-C", "radicals_formed": "[CH2]C#CC + CN[C]=O", "enthalpy_of_homolysis_kcal_per_mol": 77.3}